Proton affinities (calculated, isolated molecules, 298.15 K, from a machine-learned potential, ±2 kJ/mol):

**NC1CCCCC1S**

ion formed,atom,proton affinity (kJ/mol)
[NH3+]C1CCCCC1S,N,937.8

**NC1CCCCC1[N+](=O)[O-]**

ion formed,atom,proton affinity (kJ/mol)
[NH3+]C1CCCCC1[N+](=O)[O-],N,910.1

**NC1CCCCC1c1ccccc1**

ion formed,atom,proton affinity (kJ/mol)
[NH3+]C1CCCCC1c1ccccc1,N,953.1

**NCC1CCCCC1Br**

ion formed,atom,proton affinity (kJ/mol)
[NH3+]CC1CCCCC1Br,N,938.5